Relaxed molecules: calculated positions (pm); atoms in the order of the SMILES, hydrogens last

CN(C)CNC(=O)CP(C)C

| atom | x (pm) | y (pm) | z (pm) |
| --- | --- | --- | --- |
| C1 | 142.6 | -271.4 | -31.0 |
| N2 | 95.5 | -248.6 | 104.2 |
| C3 | 173.6 | -145.1 | 169.8 |
| C4 | -46.3 | -222.5 | 108.9 |
| N5 | -92.3 | -104.5 | 36.6 |
| C6 | -113.1 | 15.4 | 97.5 |
| O7 | -94.5 | 33.6 | 216.6 |
| C8 | -163.6 | 125.5 | 6.3 |
| P9 | -66.0 | 142.7 | -149.8 |
| C10 | -144.8 | 295.5 | -213.9 |
| C11 | 87.9 | 213.9 | -80.3 |
| H12 | 136.0 | -181.9 | -94.7 |
| H13 | 246.9 | -302.6 | -28.0 |
| H14 | 84.5 | -351.3 | -77.2 |
| H15 | 135.5 | -128.4 | 270.2 |
| H16 | 277.4 | -177.4 | 175.6 |
| H17 | 170.3 | -49.3 | 116.0 |
| H18 | -76.0 | -208.7 | 212.5 |
| H19 | -98.0 | -308.9 | 67.3 |
| H20 | -103.1 | -108.5 | -63.3 |
| H21 | -163.5 | 218.1 | 63.8 |
| H22 | -266.6 | 102.6 | -22.2 |
| H23 | -146.5 | 374.3 | -138.7 |
| H24 | -89.8 | 330.6 | -301.2 |
| H25 | -246.9 | 273.7 | -245.1 |
| H26 | 152.9 | 245.9 | -161.6 |
| H27 | 140.7 | 137.8 | -22.8 |
| H28 | 67.2 | 299.1 | -15.3 |

C#C[C@H](Cl)CCC(=C)C

| atom | x (pm) | y (pm) | z (pm) |
| --- | --- | --- | --- |
| C1 | -157.6 | -89.8 | 349.5 |
| C2 | -126.5 | -91.8 | 233.2 |
| C3 | -85.1 | -91.4 | 93.8 |
| Cl4 | -131.0 | -248.1 | 17.3 |
| C5 | 64.5 | -67.1 | 78.7 |
| C6 | 108.7 | -52.8 | -67.1 |
| C7 | 39.6 | 59.9 | -138.9 |
| C8 | -47.5 | 36.4 | -237.3 |
| C9 | 72.4 | 199.1 | -93.4 |
| H10 | -186.1 | -88.7 | 451.8 |
| H11 | -141.1 | -16.3 | 38.3 |
| H12 | 87.7 | 23.6 | 134.8 |
| H13 | 118.0 | -149.1 | 126.6 |
| H14 | 216.6 | -35.5 | -67.8 |
| H15 | 90.4 | -146.5 | -119.6 |
| H16 | -97.2 | 117.5 | -288.6 |
| H17 | -70.6 | -64.5 | -268.6 |
| H18 | 42.9 | 215.0 | 10.5 |
| H19 | 180.0 | 216.9 | -98.8 |
| H20 | 21.8 | 273.4 | -154.5 |